Conformers (calculated, isolated molecules, atoms numbered as in the SMILES, hydrogens last, from a machine-learned potential, ±0.4 kJ/mol)

C[C@@H]1CN[C@@]2(N)NCC[C@@]12N:

| conformer | shape | relative energy (kJ/mol) |
| --- | --- | --- |
| 1 | N4-C5-N6-H19 -49°; C9-C10-N11-H26 60° | 0.0 |
| 2 | N4-C5-N6-H19 -130°; C9-C10-N11-H26 174°; hydrogen bond N6-H···N11 2.17 Å | 3.0 |
| 3 | N4-C5-N6-H19 -68°; C9-C10-N11-H26 62° | 4.0 |
| 4 | N4-C5-N6-H19 70°; C9-C10-N11-H26 -179° | 6.5 |
| 5 | N4-C5-N6-H19 -56°; C9-C10-N11-H26 78° | 7.3 |

COC[C@@H](C)OC(C)=O:

| conformer | shape | relative energy (kJ/mol) |
| --- | --- | --- |
| 1 | C1-O2-C3-C4 177°; O2-C3-C4-C5 62°; C3-C4-O6-C7 84°; C4-O6-C7-C8 178° | 0.0 |
| 2 | C1-O2-C3-C4 180°; O2-C3-C4-C5 63°; C3-C4-O6-C7 156°; C4-O6-C7-C8 179° | 0.2 |
| 3 | C1-O2-C3-C4 178°; O2-C3-C4-C5 171°; C3-C4-O6-C7 154°; C4-O6-C7-C8 -179° | 0.3 |
| 4 | C1-O2-C3-C4 -178°; O2-C3-C4-C5 -54°; C3-C4-O6-C7 79°; C4-O6-C7-C8 -180° | 0.5 |
| 5 | C1-O2-C3-C4 -178°; O2-C3-C4-C5 -52°; C3-C4-O6-C7 155°; C4-O6-C7-C8 179° | 1.6 |

CC(C)(C)c1ccccc1C(=O)O:

| conformer | shape | relative energy (kJ/mol) |
| --- | --- | --- |
| 1 | C1-C2-C5-C6 134°; C9-C10-C11-O12 124°; C10-C11-O13-H27 176° | 0.0 |
| 2 | C1-C2-C5-C6 97°; C9-C10-C11-O12 56°; C10-C11-O13-H27 176° | 4.8 |
| 3 | C1-C2-C5-C6 53°; C9-C10-C11-O12 -82°; C10-C11-O13-H27 -176° | 8.8 |
| 4 | C1-C2-C5-C6 14°; C9-C10-C11-O12 112°; C10-C11-O13-H27 -5° | 12.5 |
| 5 | C1-C2-C5-C6 90°; C9-C10-C11-O12 69°; C10-C11-O13-H27 2° | 20.1 |

C=C[C@@H](CCl)OC(=O)CCCO:

| conformer | shape | relative energy (kJ/mol) |
| --- | --- | --- |
| 1 | C1-C2-C3-C4 -118°; C2-C3-C4-Cl5 -172°; C2-C3-O6-C7 90°; C3-O6-C7-O8 -3°; O6-C7-C9-C10 89°; hydrogen bond O12-H···O8 2.09 Å | 0.0 |
| 2 | C1-C2-C3-C4 120°; C2-C3-C4-Cl5 60°; C2-C3-O6-C7 157°; C3-O6-C7-O8 2°; O6-C7-C9-C10 93° | 2.0 |
| 3 | C1-C2-C3-C4 7°; C2-C3-C4-Cl5 -176°; C2-C3-O6-C7 86°; C3-O6-C7-O8 -1°; O6-C7-C9-C10 172°; hydrogen bond O12-H···O8 2.15 Å | 3.1 |
| 4 | C1-C2-C3-C4 -127°; C2-C3-C4-Cl5 62°; C2-C3-O6-C7 158°; C3-O6-C7-O8 -1°; O6-C7-C9-C10 165° | 3.9 |
| 5 | C1-C2-C3-C4 129°; C2-C3-C4-Cl5 -64°; C2-C3-O6-C7 147°; C3-O6-C7-O8 11°; O6-C7-C9-C10 44° | 5.1 |

CS(=O)(=O)c1cncc(C2CC2)c1:

| conformer | shape | relative energy (kJ/mol) |
| --- | --- | --- |
| 1 | C1-S2-C5-C6 -87°; C8-C9-C10-C11 146° | 0.0 |
| 2 | C1-S2-C5-C6 -86°; C8-C9-C10-C11 38° | 2.3 |
| 3 | C1-S2-C5-C6 88°; C8-C9-C10-C11 127° | 5.1 |
| 4 | C1-S2-C5-C6 88°; C8-C9-C10-C11 -57° | 5.6 |

CP(C)[C@@H]1CCC[C@@H](COCS(=O)(=O)c2nnon2)C1:

| conformer | shape | relative energy (kJ/mol) |
| --- | --- | --- |
| 1 | C1-P2-C4-C5 -68°; C7-C8-C9-O10 63°; C8-C9-O10-C11 170°; C9-O10-C11-S12 -140°; O10-C11-S12-O13 166°; P2 on C4 axial; C9 on C8 equatorial | 0.0 |
| 2 | C1-P2-C4-C5 -71°; C7-C8-C9-O10 -174°; C8-C9-O10-C11 174°; C9-O10-C11-S12 76°; O10-C11-S12-O13 27°; P2 on C4 axial; C9 on C8 equatorial | 4.1 |
| 3 | C1-P2-C4-C5 -71°; C7-C8-C9-O10 -63°; C8-C9-O10-C11 166°; C9-O10-C11-S12 74°; O10-C11-S12-O13 29°; P2 on C4 axial; C9 on C8 equatorial | 4.8 |
| 4 | C1-P2-C4-C5 30°; C7-C8-C9-O10 -176°; C8-C9-O10-C11 -175°; C9-O10-C11-S12 86°; O10-C11-S12-O13 162°; P2 on C4 axial; C9 on C8 equatorial | 4.8 |
| 5 | C1-P2-C4-C5 -168°; C7-C8-C9-O10 -63°; C8-C9-O10-C11 -179°; C9-O10-C11-S12 -85°; O10-C11-S12-O13 -33°; P2 on C4 axial; C9 on C8 equatorial | 5.2 |